# Calculated bond lengths and angles of CC(=O)[C@@H]1[C@@H](Cc2ccccc2)CN[C@@H]1Cl (gas phase, atoms numbered as in the SMILES, hydrogens last)

bond: length (Å)
C1-C2: 1.505
C2=O3: 1.210
C2-C4: 1.518
C4-C5: 1.533
C5-C6: 1.528
C6-C7: 1.504
C7:C8: 1.393
C8:C9: 1.392
C9:C10: 1.389
C10:C11: 1.392
C11:C12: 1.389
C5-C13: 1.543
C13-N14: 1.469
N14-C15: 1.402
C15-Cl16: 1.872
C15-C4: 1.522
C12:C7: 1.397
C1-H17: 1.091
C1-H18: 1.090
C1-H19: 1.085
C4-H20: 1.097
C5-H21: 1.089
C6-H22: 1.092
C6-H23: 1.093
C8-H24: 1.083
C9-H25: 1.081
C10-H26: 1.081
C11-H27: 1.081
C12-H28: 1.083
C13-H29: 1.092
C13-H30: 1.089
N14-H31: 1.009
C15-H32: 1.084

angle: value (degrees)
C1-C2-O3: 122.3
C1-C2-C4: 116.7
O3-C2-C4: 121.0
C2-C4-C5: 114.7
C2-C4-C15: 116.4
C5-C4-C15: 103.3
C4-C5-C6: 112.4
C4-C5-C13: 104.4
C6-C5-C13: 113.9
C5-C6-C7: 112.3
C6-C7-C8: 121.4
C6-C7-C12: 120.0
C8-C7-C12: 118.6
C7-C8-C9: 120.8